Calculated reaction energies (isolated molecules, 298.15 K, ±0.03 eV)

| reaction | heat of reaction (eV) | Gibbs energy of reaction (eV) |
| --- | --- | --- |
| CCc1cnc(CN)cn1 + O[N+](=O)[O-] -> CCc1cnc(CN)c([N+](=O)[O-])n1 + O | -1.175 | -1.100 |
| CCc1cnc(CO)cn1 -> CCc1cnc(C=O)cn1 + [H][H] | 0.765 | 0.392 |
| CCc1cnc(F)cn1 + ClCl -> Fc1cnc(CCCl)cn1 + Cl | -1.243 | -1.210 |
| CCc1cnc(N(C)C)cn1 + O[N+](=O)[O-] -> CCc1cnc(N(C)C)c([N+](=O)[O-])n1 + O | -1.076 | -1.000 |
| CCc1cnc(N)cn1 + O[N+](=O)[O-] -> CCc1cnc(N)c([N+](=O)[O-])n1 + O | -1.314 | -1.257 |
| CCc1cnc(NC(C)=O)cn1 + ClCl -> CCc1cnc(NC(=O)CCl)cn1 + Cl | -1.133 | -1.081 |